**Conformers, computed (isolated molecules, atoms numbered as in the SMILES, hydrogens last, from a machine-learned potential, ±0.004 eV)**

**O=C(CCC(=O)C1CC1)c1ccncc1**

| conformer | shape | relative energy (eV) |
| --- | --- | --- |
| 1 | O1-C2-C3-C4 11°; C2-C3-C4-C5 70°; C3-C4-C5-O6 10°; C4-C5-C7-C8 144°; O1-C2-C10-C11 -1° | 0.000 |
| 2 | O1-C2-C3-C4 39°; C2-C3-C4-C5 68°; C3-C4-C5-O6 1°; C4-C5-C7-C8 -149°; O1-C2-C10-C11 -153° | 0.019 |
| 3 | O1-C2-C3-C4 0°; C2-C3-C4-C5 -180°; C3-C4-C5-O6 0°; C4-C5-C7-C8 -147°; O1-C2-C10-C11 0° | 0.021 |

**O=C(CCC(=O)C1CCC1)B(O)O**

| conformer | shape | relative energy (eV) |
| --- | --- | --- |
| 1 | O1-C2-C3-C4 -17°; C2-C3-C4-C5 -68°; C3-C4-C5-O6 -5°; C4-C5-C7-C8 178°; O1-C2-B11-O12 2°; hydrogen bond O12-H···O1 2.27 Å | 0.000 |
| 2 | O1-C2-C3-C4 75°; C2-C3-C4-C5 75°; C3-C4-C5-O6 9°; C4-C5-C7-C8 -170°; O1-C2-B11-O12 20°; hydrogen bond O13-H···O6 1.89 Å | 0.024 |
| 3 | O1-C2-C3-C4 -114°; C2-C3-C4-C5 60°; C3-C4-C5-O6 -109°; C4-C5-C7-C8 147°; O1-C2-B11-O12 2°; hydrogen bond O12-H···O1 2.27 Å | 0.134 |
| 4 | O1-C2-C3-C4 116°; C2-C3-C4-C5 -71°; C3-C4-C5-O6 -48°; C4-C5-C7-C8 -73°; O1-C2-B11-O12 -1°; hydrogen bond O12-H···O1 2.23 Å | 0.142 |
| 5 | O1-C2-C3-C4 -70°; C2-C3-C4-C5 -61°; C3-C4-C5-O6 11°; C4-C5-C7-C8 89°; O1-C2-B11-O12 25° | 0.325 |

**O=C(CCC(=O)C1CCC1)C(F)F**

| conformer | shape | relative energy (eV) |
| --- | --- | --- |
| 1 | O1-C2-C3-C4 5°; C2-C3-C4-C5 67°; C3-C4-C5-O6 16°; C4-C5-C7-C8 78°; O1-C2-C11-F12 117° | 0.000 |
| 2 | O1-C2-C3-C4 -6°; C2-C3-C4-C5 -67°; C3-C4-C5-O6 -18°; C4-C5-C7-C8 179°; O1-C2-C11-F12 -114° | 0.000 |
| 3 | O1-C2-C3-C4 39°; C2-C3-C4-C5 60°; C3-C4-C5-O6 2°; C4-C5-C7-C8 76°; O1-C2-C11-F12 135° | 0.014 |
| 4 | O1-C2-C3-C4 41°; C2-C3-C4-C5 62°; C3-C4-C5-O6 -3°; C4-C5-C7-C8 132°; O1-C2-C11-F12 18° | 0.041 |
| 5 | O1-C2-C3-C4 1°; C2-C3-C4-C5 68°; C3-C4-C5-O6 19°; C4-C5-C7-C8 -82°; O1-C2-C11-F12 -132° | 0.047 |